Geometry (calculated, isolated molecules, Å, at the energy minimum)

18
C6H8N2OS
H 1.42 3.25 -0.73
C -1.84 -0.42 0.53
H -0.35 -4.29 -0.79
C 0.39 -0.54 -0.26
C -0.51 1.41 0.48
C -0.80 -1.19 0.01
H 0.87 -3.26 -0.03
H 1.25 -1.05 -0.66
H 1.98 2.88 0.91
H 1.44 4.53 0.51
C 0.02 -3.28 -0.71
N -1.71 0.88 0.77
H 0.32 -2.91 -1.69
S -0.41 3.13 0.82
N 0.54 0.78 -0.02
O -1.06 -2.51 -0.19
C 1.28 3.47 0.32
H -2.80 -0.88 0.75
SMILES: COc1cnc(SC)nc1